Computed geometry and vibrations of O=C(O)c1nnc(O)s1, C3H2N2O3S (gas phase, Å, at the energy minimum)

11
O=C(O)c1nnc(O)s1 C3H2N2O3S
O -0.7858 -0.9482 -2.6887
C 0.1144 -0.5103 -2.0296
O 1.3394 -0.2836 -2.5069
C -0.0412 -0.1702 -0.5916
N 0.9409 0.3030 0.1130
N 0.5940 0.5489 1.4084
C -0.6535 0.2438 1.6178
O -1.2607 0.3817 2.7921
S -1.5224 -0.3707 0.2619
H 1.8826 0.0683 -1.7844
H -0.6077 0.7373 3.4081

Harmonic vibrations (cm^-1): 96, 123, 158, 324, 356, 373, 431, 484, 572, 627, 638, 650, 706, 744, 766, 808, 1111, 1130, 1197, 1284, 1406, 1428, 1503, 1531, 1837, 3685, 3772
Zero-point energy: 39.7 kcal/mol
Entropy at 298.15 K (vibrations below 60 cm^-1 counted as 60): 364.5 J/(mol K)
Rotational constants (GHz): 3.723, 0.982, 0.777